# Conformers (computed, gas phase, atoms numbered as in the SMILES, hydrogens last, ±0.1 kcal/mol)

## COC(=O)OB(O)c1nncnc1N

{"conformer": "1", "shape": "C1-O2-C3-O4 0°; O2-C3-O5-B6 -179°; C3-O5-B6-O7 0°; O5-B6-O7-H18 0°; O5-B6-C8-N9 0°; hydrogen bond O7-H···O4 1.81 Å; hydrogen bond N14-H···O7 2.03 Å", "delta_e_kcal_per_mol": 0.00}
{"conformer": "2", "shape": "C1-O2-C3-O4 9°; O2-C3-O5-B6 117°; C3-O5-B6-O7 163°; O5-B6-O7-H18 -3°; O5-B6-C8-N9 -10°; hydrogen bond N14-H···O7 2.08 Å", "delta_e_kcal_per_mol": 3.39}
{"conformer": "3", "shape": "C1-O2-C3-O4 13°; O2-C3-O5-B6 71°; C3-O5-B6-O7 -173°; O5-B6-O7-H18 1°; O5-B6-C8-N9 4°; hydrogen bond N14-H···O7 2.05 Å", "delta_e_kcal_per_mol": 3.43}

## O=C1NC(=O)[C@@H](C2CC2)[C@@H]1c1ccco1

{"conformer": "1", "shape": "C4-C6-C7-C8 -85°; C6-C10-C11-C12 122°", "delta_e_kcal_per_mol": 0.00}
{"conformer": "2", "shape": "C4-C6-C7-C8 34°; C6-C10-C11-C12 123°", "delta_e_kcal_per_mol": 0.28}
{"conformer": "3", "shape": "C4-C6-C7-C8 -155°; C6-C10-C11-C12 -128°", "delta_e_kcal_per_mol": 0.28}
{"conformer": "4", "shape": "C4-C6-C7-C8 35°; C6-C10-C11-C12 -128°", "delta_e_kcal_per_mol": 0.40}

## O=C1NC(=O)[C@@H](C2CC2)[C@H]1c1ccco1

{"conformer": "1", "shape": "C4-C6-C7-C8 -151°; C6-C10-C11-C12 108°", "delta_e_kcal_per_mol": 0.00}
{"conformer": "2", "shape": "C4-C6-C7-C8 -156°; C6-C10-C11-C12 -117°", "delta_e_kcal_per_mol": 0.28}
{"conformer": "3", "shape": "C4-C6-C7-C8 -156°; C6-C10-C11-C12 -109°", "delta_e_kcal_per_mol": 0.60}
{"conformer": "4", "shape": "C4-C6-C7-C8 -43°; C6-C10-C11-C12 -112°", "delta_e_kcal_per_mol": 0.94}
{"conformer": "5", "shape": "C4-C6-C7-C8 -37°; C6-C10-C11-C12 100°", "delta_e_kcal_per_mol": 1.33}